Tautomeric equilibria (computed, gas phase, 298.15 K, ±2 kJ/mol)

| tautomer A | tautomer B | ΔH (A to B) (kJ/mol) | ΔG (A to B) (kJ/mol) | B at equilibrium (%) |
| --- | --- | --- | --- | --- |
| N#CC1CCC(=O)C(C=O)C1 | N#CC1CCC(=O)C(=CO)C1 | -14 | -10 | 99 |
| N#CC1CCC(=O)C(C=O)C1 | N#CC1CC=C(O)C(=CO)C1 | 40 | 43 | <1 |
| N#CC1CCC(=O)C(C=O)C1 | N#CC1CCC(O)=C(C=O)C1 | -18 | -14 | >99 |
| N#CC1CCC(=O)C(C=O)C1 | N#CC1CC=C(O)C(C=O)C1 | 34 | 34 | <1 |